Conformers, computed (gas phase, atoms numbered as in the SMILES, hydrogens last, from a machine-learned potential, ±0.1 kcal/mol)

CC(=O)N1CCCC[C@@H]1C(C)(C)C:

conformer	shape	energy above the lowest (kcal/mol)
1	C1-C2-N4-C5 17°; C8-C9-C10-C11 -68°	0.00
2	C1-C2-N4-C5 -167°; C8-C9-C10-C11 52°	1.49

CC(=O)N1CCCC[C@@H]1NCCO:

conformer	shape	energy above the lowest (kcal/mol)
1	C1-C2-N4-C5 -5°; C8-C9-N10-C11 169°; C9-N10-C11-C12 168°; N10-C11-C12-O13 -56°; C11-C12-O13-H31 41°; hydrogen bond O13-H···N10 2.23 Å	0.00
2	C1-C2-N4-C5 -7°; C8-C9-N10-C11 169°; C9-N10-C11-C12 100°; N10-C11-C12-O13 52°; C11-C12-O13-H31 -37°; hydrogen bond O13-H···N10 2.19 Å	0.19
3	C1-C2-N4-C5 -4°; C8-C9-N10-C11 -76°; C9-N10-C11-C12 169°; N10-C11-C12-O13 -58°; C11-C12-O13-H31 43°; hydrogen bond O13-H···N10 2.26 Å	1.86
4	C1-C2-N4-C5 170°; C8-C9-N10-C11 69°; C9-N10-C11-C12 -179°; N10-C11-C12-O13 64°; C11-C12-O13-H31 -171°	3.03
5	C1-C2-N4-C5 170°; C8-C9-N10-C11 73°; C9-N10-C11-C12 -172°; N10-C11-C12-O13 62°; C11-C12-O13-H31 72°	3.69

CC(=O)N1CCCO[C@@H]1Br:

conformer	shape	energy above the lowest (kcal/mol)
1	C1-C2-N4-C5 172°	0.00
2	C1-C2-N4-C5 -13°	1.15
3	C1-C2-N4-C5 179°	3.79
4	C1-C2-N4-C5 3°	5.02
5	C1-C2-N4-C5 -4°	7.79

CC(=O)N1CCCS[C@@H]1O[C@@H]1CCC[C@H](NCc2ncccn2)C1:

conformer	shape	energy above the lowest (kcal/mol)
1	C1-C2-N4-C5 177°; S8-C9-O10-C11 59°; C9-O10-C11-C12 -177°; C14-C15-N16-C17 70°; C15-N16-C17-C18 58°; O10 on C11 equatorial; N16 on C15 equatorial	0.00
2	C1-C2-N4-C5 -172°; S8-C9-O10-C11 163°; C9-O10-C11-C12 -143°; C14-C15-N16-C17 68°; C15-N16-C17-C18 159°; O10 on C11 equatorial; N16 on C15 equatorial	1.40
3	C1-C2-N4-C5 5°; S8-C9-O10-C11 164°; C9-O10-C11-C12 -79°; C14-C15-N16-C17 70°; C15-N16-C17-C18 162°; O10 on C11 equatorial; N16 on C15 equatorial	2.69
4	C1-C2-N4-C5 7°; S8-C9-O10-C11 140°; C9-O10-C11-C12 -172°; C14-C15-N16-C17 -65°; C15-N16-C17-C18 164°; O10 on C11 equatorial; N16 on C15 equatorial	3.31
5	C1-C2-N4-C5 179°; S8-C9-O10-C11 -67°; C9-O10-C11-C12 -93°; C14-C15-N16-C17 80°; C15-N16-C17-C18 67°; O10 on C11 equatorial; N16 on C15 equatorial	3.35

CC(=O)N1CCCS[C@@H]1O[C@H]1CCC[C@H](NCc2ncccn2)C1:

conformer	shape	energy above the lowest (kcal/mol)
1	C1-C2-N4-C5 167°; S8-C9-O10-C11 171°; C9-O10-C11-C12 -177°; C14-C15-N16-C17 175°; C15-N16-C17-C18 102°; O10 on C11 equatorial; N16 on C15 axial; hydrogen bond N16-H···N23 2.26 Å	0.00
2	C1-C2-N4-C5 170°; S8-C9-O10-C11 76°; C9-O10-C11-C12 -89°; C14-C15-N16-C17 163°; C15-N16-C17-C18 -58°	0.60
3	C1-C2-N4-C5 -3°; S8-C9-O10-C11 67°; C9-O10-C11-C12 62°; C14-C15-N16-C17 63°; C15-N16-C17-C18 165°	1.12
4	C1-C2-N4-C5 -4°; S8-C9-O10-C11 169°; C9-O10-C11-C12 172°; C14-C15-N16-C17 86°; C15-N16-C17-C18 67°	1.17
5	C1-C2-N4-C5 -171°; S8-C9-O10-C11 160°; C9-O10-C11-C12 -38°; C14-C15-N16-C17 161°; C15-N16-C17-C18 -70°	1.84

CC(=O)N1CN[C@@H](C#Cn2ncnc2P(C)C)C1:

conformer	shape	energy above the lowest (kcal/mol)
1	C1-C2-N4-C5 -175°; N13-C14-P15-C16 101°	0.00
2	C1-C2-N4-C5 -177°; N13-C14-P15-C16 -6°	0.44
3	C1-C2-N4-C5 -179°; N13-C14-P15-C16 -12°	1.96
4	C1-C2-N4-C5 -180°; N13-C14-P15-C16 110°	2.13
5	C1-C2-N4-C5 -179°; N13-C14-P15-C16 109°	2.16